Geometry (computed, gas phase, Å, at the energy minimum)

O[C@H](c1cccc(CCCc2nnns2)c1)[C@@H]1CCS[C@@H]1Br, C15H18BrN3OS2:

40
C15H18BrN3OS2
C 0.9290 -0.1881 2.5898
C 3.0403 -0.2289 -1.4643
H -2.8940 -1.6076 2.0113
C 3.6039 -1.4418 -0.7088
H -4.2459 2.9762 -0.5507
C -4.0326 2.2080 -1.2915
C 0.1876 -1.5105 0.2741
H -1.1059 0.5010 2.6674
C 1.8632 -0.9462 1.8935
C -0.3777 -0.0859 2.1243
H -2.3485 -1.4494 -0.2824
H 1.2190 0.3263 3.4955
C 2.7365 0.9427 -0.5871
H 3.7647 0.0978 -2.2121
H 3.0187 -3.1076 0.5107
H 2.0146 -2.8728 -0.9088
S -2.3896 2.5672 -2.0146
H 2.8784 -1.0206 2.2645
N 2.6701 2.7996 0.9432
C -3.9336 0.8284 -0.6476
C -2.1825 -0.6672 0.4635
C 2.5274 -2.3482 -0.1008
O -3.1179 -0.8066 1.5326
N 1.5756 2.5881 0.3243
H -0.5861 1.2920 -1.0870
H -0.1055 -2.0208 -0.6352
H -4.6426 0.7194 0.1692
C -1.6249 1.1047 -1.3379
N 1.5777 1.5519 -0.5517
Br -1.4848 -0.3440 -2.7105
C 1.5056 -1.6019 0.7152
H -2.3119 1.4435 0.6112
C -0.7603 -0.7583 0.9651
H 4.2845 -1.0962 0.0729
C -2.4968 0.6866 -0.1607
H -4.1357 0.0514 -1.3869
H 4.2050 -2.0345 -1.3987
H -4.7861 2.2511 -2.0731
S 3.8406 1.6870 0.4736
H 2.1206 -0.4859 -1.9913

Rotational constants (GHz): 0.307, 0.151, 0.146

CC[C@H]1[C@H](Cl)CO[C@](CCl)([C@H](N)CO)N1C(=O)O, C10H18Cl2N2O4:

36
C10H18Cl2N2O4
O -1.4839 0.8701 -3.1127
H 1.9904 -0.8466 1.6932
C -0.3603 -0.8030 -0.5458
H -2.3183 1.2974 2.6568
H -2.4123 -1.3608 -0.8335
O 0.7567 -0.4994 -1.3727
C 0.7931 0.8318 1.0456
H -3.2299 0.3100 -2.1555
H 2.0183 1.7188 3.3587
H -1.5510 0.1381 -3.7343
C 0.0392 -2.1790 0.0019
Cl 2.1837 2.9306 -0.0687
O -1.4330 1.2022 2.2881
C -2.1649 0.4364 -1.9495
C 2.5046 0.8618 2.8930
C 1.7407 1.1975 -0.1100
O -2.7107 -0.0017 0.9050
H 3.2844 1.2437 2.2343
H 2.9840 0.2768 3.6753
H 0.2437 1.5080 -1.6449
N -0.4434 0.2045 0.5225
H 0.7305 -0.3607 2.8197
H -1.5970 -2.7242 -2.4017
H 1.8140 0.9777 -2.2547
H -2.0623 1.2276 -1.2131
H 0.9909 -2.1014 0.5125
C -1.6315 -0.9065 -1.4325
C 1.1049 0.8769 -1.4382
H -0.4166 -1.6903 -2.8862
H 2.6767 0.6513 -0.0174
C 1.4894 0.0169 2.1341
H 0.1353 -2.8801 -0.8203
Cl -1.1343 -2.8459 1.1542
N -1.3826 -1.7576 -2.5928
H 0.4652 1.7643 1.4919
C -1.6138 0.4146 1.1978

Rotational constants (GHz): 0.432, 0.312, 0.247

CC[C@H]1[C@H](Cl)CO[C@@](CCl)([C@H](N)CO)N1C(=O)O, C10H18Cl2N2O4:

36
C10H18Cl2N2O4
H -3.5488 -0.4135 -0.0225
H 2.1066 -1.9842 0.8829
C 0.6449 -1.9330 -1.3791
C 0.0631 1.0443 -1.9816
Cl 0.2874 -3.6552 -1.0748
H 0.4000 -1.7218 -2.4145
H 1.5513 -1.1770 2.3507
H 1.4398 3.6417 1.2364
C -1.6647 -1.3136 -0.4707
O 0.5561 2.1269 -2.1913
H 1.9565 2.5389 2.5100
N -2.1266 -1.4950 -1.8502
C -0.1409 -1.0038 -0.4477
C 1.0862 1.1056 0.2051
O -2.3946 -0.2903 1.6195
Cl 3.4561 -0.1008 -0.4216
H -1.2516 -0.3000 -2.5664
H -3.1339 -1.4125 -1.8957
C 0.2864 1.8138 1.3034
C -2.4981 -0.2380 0.2138
C 1.0874 2.9221 1.9749
H -1.8882 -2.4234 -2.1781
H -0.5958 2.2444 0.8291
H 0.4714 3.4545 2.6970
H -2.2287 0.7500 -0.1724
H 1.5818 1.8729 -0.3832
H -1.4773 -0.4920 1.8253
O 0.1766 -1.2284 0.9087
C 1.5491 -1.1293 1.2646
H 2.6579 0.6989 1.6007
N 0.2440 0.3850 -0.7620
H -1.7714 -2.2313 0.1091
H -0.0730 1.1038 2.0486
C 2.1557 0.1911 0.7837
H 1.7113 -1.7906 -1.2458
O -0.6760 0.4397 -2.9061

Rotational constants (GHz): 0.409, 0.324, 0.280

OB(O)c1cnc(CNc2cnc3nc[nH]c3c2)c(C(F)F)c1, C13H12BF2N5O2:

35
C13H12BF2N5O2
C 1.6405 -1.0341 1.2920
H 0.3426 -2.9068 -0.2939
N 0.6888 -2.0163 1.5592
H 5.2751 2.2932 -1.1962
C -1.9087 -0.4929 0.5931
N 3.7498 0.7939 -1.1239
C 4.6174 1.7087 -0.5753
H 3.6473 0.5809 -2.0983
C -2.4261 0.6569 -1.4738
H -0.8772 -3.1921 0.9364
C -2.5949 0.4935 -0.0998
N 3.1597 0.5779 2.3061
O -2.8596 1.8117 -3.6502
C -2.1528 -0.5845 2.0687
N 4.5521 1.7808 0.7236
C 3.5822 0.8540 1.0694
C -1.5508 -0.2421 -2.0842
H 1.8588 -0.5810 3.3860
H -1.3831 -0.1823 -3.1517
C -1.0384 -1.3315 -0.1227
O -4.0533 2.6440 -1.8224
B -3.1516 1.7529 -2.3255
H -3.3441 2.5089 -4.0971
F -2.2176 -1.8763 2.4944
H -4.2189 2.5637 -0.8842
H -3.2700 1.1352 0.4578
C -0.2165 -2.4382 0.5148
H 1.6498 -1.2127 -0.8713
C 2.2155 -0.3439 2.3892
C 2.0707 -0.7383 0.0034
F -1.1514 0.0045 2.7787
N -0.8787 -1.2012 -1.4435
C 3.0691 0.2260 -0.0750
H 0.2585 -1.9161 2.4628
H -3.0842 -0.0965 2.3533

Rotational constants (GHz): 0.332, 0.180, 0.138